Electron affinities of radicals, calculated (isolated molecules, 298.15 K, from a machine-learned potential, ±0.02 eV)

| radical | anion | electron affinity (eV) |
| --- | --- | --- |
| COC(=O)CC(=O)O[CH]C(N)=O | COC(=O)CC(=O)O[CH-]C(N)=O | 1.782 |
| [CH2]C(=O)OCOC(=O)CC(=O)OC | [CH2-]C(=O)OCOC(=O)CC(=O)OC | 2.352 |
| COC(=O)CC(=O)OC[S] | COC(=O)CC(=O)OC[S-] | 2.658 |
| COC(=O)[CH]C(=O)OCC1CC1 | COC(=O)[CH-]C(=O)OCC1CC1 | 2.749 |
| COC(=O)[CH]C(=O)OCSC | COC(=O)[CH-]C(=O)OCSC | 2.972 |
| COC(=O)[CH]C(=O)OCO | COC(=O)[CH-]C(=O)OCO | 3.027 |
| COC(=O)[CH]C(=O)OCF | COC(=O)[CH-]C(=O)OCF | 3.070 |
| COC(=O)[CH]C(=O)OCOC(C)=O | COC(=O)[CH-]C(=O)OCOC(C)=O | 3.071 |
| COC(=O)[CH]C(=O)OCS | COC(=O)[CH-]C(=O)OCS | 3.093 |
| COC(=O)[CH]C(=O)OCCl | COC(=O)[CH-]C(=O)OCCl | 3.140 |
| COC(=O)[CH]C(=O)OCC(N)=O | COC(=O)[CH-]C(=O)OCC(N)=O | 3.268 |
| COC(=O)CC(=O)OCC([NH])=O | COC(=O)CC(=O)OCC([NH-])=O | 3.301 |